**Electron affinities of radicals (calculated, isolated molecules, 298.15 K, ±0.5 kcal/mol)**

radical: anion; electron affinity (kcal/mol)
- C#CN1CC(C)[CH]C1=O: C#CN1CC(C)[CH-]C1=O; 44.2
- C=CC=C([NH])C=O: C=CC=C([NH-])C=O; 44.4
- [C]#CN1CC(C)CC1=O: [C-]#CN1CC(C)CC1=O; 63.6